**Bonds broken and formed (calculated, isolated molecules, 298.15 K, bond dissociation enthalpies in kJ/mol, from a machine-learned potential, ±2 kJ/mol)**

CS(=O)(=O)c1cnc(C(=O)O)nc1 + C -> CC(=O)O + CS(=O)(=O)c1cncnc1; broken C-C in CS(=O)(=O)c1cnc(C(=O)O)nc1 408, C-H in C 438; formed C-C in CC(=O)O 392, C-H in CS(=O)(=O)c1cncnc1 458; ΔH 846 - 850 = -4 kJ/mol